A distorted molecule: calculated positions (Å) and forces (eV/Å, ±0.009); atoms in the order of the SMILES, hydrogens last

**CN(/C=C/c1ccc(N)cc1)C[C@H]1CO1**

Energy above the relaxed shape: 0.49 eV

C1: at (0.74, -2.86, -0.81); force (-0.11, 0.12, -0.75)
N2: at (1.01, -2.06, 0.38); force (-0.67, -0.13, -0.90)
C3: at (0.30, -0.89, 0.51); force (-1.76, -0.07, -2.07)
C4: at (-0.72, -0.46, -0.31); force (0.43, -0.36, 0.27)
C5: at (-1.54, 0.75, -0.02); force (-0.16, -1.23, -4.08)
C6: at (-1.70, 1.30, 1.19); force (0.35, 0.84, 2.95)
C7: at (-2.43, 2.47, 1.40); force (-0.06, 0.05, 0.32)
C8: at (-3.09, 3.08, 0.35); force (-0.03, 0.09, 0.28)
N9: at (-3.81, 4.25, 0.55); force (1.09, -0.17, -1.48)
C10: at (-2.98, 2.53, -0.93); force (1.59, -2.32, 0.46)
C11: at (-2.22, 1.35, -1.15); force (-0.17, 1.16, 2.41)
C12: at (2.38, -1.99, 0.72); force (1.06, 0.89, 1.37)
C13: at (3.30, -1.28, -0.26); force (-1.00, -1.42, 0.47)
C14: at (4.68, -1.65, -0.36); force (0.14, -1.22, 0.05)
O15: at (3.74, -2.15, -1.33); force (0.23, 0.78, 0.20)
H16: at (-0.30, -3.16, -0.83); force (-0.09, 0.18, 0.08)
H17: at (1.32, -3.77, -0.75); force (0.26, -0.12, 0.00)
H18: at (0.98, -2.36, -1.79); force (-0.11, -0.24, 0.92)
H19: at (0.57, -0.30, 1.33); force (0.43, 0.71, 1.18)
H20: at (-0.96, -1.02, -1.25); force (0.22, 0.57, 0.97)
H21: at (-1.20, 0.83, 2.07); force (-0.42, 0.30, -0.58)
H22: at (-2.52, 2.92, 2.40); force (0.12, -0.37, -0.42)
H23: at (-4.14, 4.41, 1.44); force (-0.55, 0.18, 1.99)
H24: at (-4.53, 4.39, -0.12); force (-0.67, 0.20, -0.71)
H25: at (-3.47, 2.95, -1.75); force (-0.84, 0.84, -1.20)
H26: at (-2.14, 0.93, -2.13); force (0.06, -0.17, -0.31)
H27: at (2.74, -3.00, 0.93); force (0.31, -0.16, -0.19)
H28: at (2.44, -1.45, 1.70); force (0.06, -0.27, -0.56)
H29: at (3.00, -0.30, -0.54); force (-0.20, 0.63, -0.40)
H30: at (5.07, -2.44, 0.29); force (-0.02, 0.20, 0.05)
H31: at (5.40, -0.97, -0.73); force (0.46, 0.50, -0.31)